**Geometry and vibrations of CC(=O)[C@@H](C[C@H](C)c1ncnnc1N(C)C)c1csnn1, C13H18N6OS (computed, isolated molecules, Å, at the energy minimum)**

39
C13H18N6OS
H 1.9460 -0.5862 -2.3332
S 1.9055 1.8607 -2.5178
N 1.7588 2.6664 -1.0506
H 3.2230 -0.0509 3.0968
C 0.6865 -0.2469 1.7147
C 3.6731 0.1320 2.1200
H 1.3901 -1.4876 0.0921
H -2.6597 0.5830 2.0947
H 3.4424 1.1600 1.8422
C -1.2182 -0.9103 0.2452
C 1.7565 0.5195 -0.4387
H 1.0522 0.5907 2.3091
C -2.5520 1.5494 -1.0033
H -2.2724 2.5790 -1.2181
C 3.0949 -0.8384 1.1254
H -2.5652 0.3969 -3.4861
H -0.8173 0.1694 -3.5078
C -1.5423 -0.6432 -1.1162
C -1.5313 -3.0992 -0.2392
H -2.5801 1.4175 0.0725
H 0.6096 -1.1193 2.3663
N -1.6956 -2.9048 -1.5331
H -0.6324 1.0799 0.6907
C 1.8827 0.3435 -1.7930
N -1.2494 -2.1562 0.6740
N -1.5788 0.6530 -1.6192
C -1.6619 0.2720 2.4039
C -1.6193 0.7564 -3.0709
H 4.7455 -0.0195 2.1894
H -1.2767 1.0135 3.1030
O 3.7116 -1.8013 0.7297
H -3.5579 1.3664 -1.3980
H -1.7528 -0.6827 2.9201
C -0.7146 0.1293 1.2140
H -1.5820 -4.1233 0.1005
C 1.6829 -0.5666 0.5964
N -1.7127 -1.6419 -1.9756
N 1.6973 1.8350 -0.0692
H -1.4859 1.8050 -3.3306

Frequencies (harmonic, cm-1): 20, 38, 42, 47, 54, 84, 101, 102, 113, 142, 156, 175, 185, 207, 230, 235, 253, 258, 276, 300, 307, 349, 375, 383, 403, 482, 515, 520, 542, 561, 578, 588, 589, 619, 633, 682, 716, 730, 785, 806, 832, 846, 866, 901, 912, 946, 952, 973, 986, 1014, 1020, 1054, 1071, 1083, 1092, 1102, 1122, 1140, 1150, 1163, 1176, 1186, 1218, 1238, 1252, 1266, 1278, 1287, 1296, 1334, 1346, 1368, 1391, 1393, 1398, 1411, 1415, 1447, 1449, 1474, 1479, 1484, 1487, 1489, 1499, 1504, 1507, 1513, 1522, 1533, 1555, 1587, 1770, 2996, 3015, 3038, 3044, 3050, 3079, 3099, 3100, 3100, 3110, 3114, 3116, 3128, 3152, 3165, 3172, 3211, 3253
Zero-point energy: 195.7 kcal/mol
Entropy at 298.15 K (vibrations below 60 cm^-1 counted as 60): 628.2 J/(mol K)
Rotational constants (GHz): 0.355, 0.278, 0.215